Calculated conformers (isolated molecules, atoms numbered as in the SMILES, hydrogens last, machine-learned potential, ±0.4 kJ/mol)

**C[S@](=O)[C@H](c1ccccc1)c1cccs1**

conformer: shape, ΔE (kJ/mol)
1: C1-S2-C4-C5 -175°; S2-C4-C5-C6 -58°; S2-C4-C11-C12 59°, 0.00
2: C1-S2-C4-C5 49°; S2-C4-C5-C6 -102°; S2-C4-C11-C12 4°, 3.06
3: C1-S2-C4-C5 45°; S2-C4-C5-C6 67°; S2-C4-C11-C12 -123°, 3.57
4: C1-S2-C4-C5 -58°; S2-C4-C5-C6 -67°; S2-C4-C11-C12 39°, 3.90

**C[S@](=O)[C@@H](c1ccccc1)c1cccs1**

1: C1-S2-C4-C5 55°; S2-C4-C5-C6 70°; S2-C4-C11-C12 -43°, 0.00
2: C1-S2-C4-C5 55°; S2-C4-C5-C6 -116°; S2-C4-C11-C12 -130°, 1.68
3: C1-S2-C4-C5 52°; S2-C4-C5-C6 -117°; S2-C4-C11-C12 112°, 3.38
4: C1-S2-C4-C5 -83°; S2-C4-C5-C6 -101°; S2-C4-C11-C12 61°, 4.41
5: C1-S2-C4-C5 -93°; S2-C4-C5-C6 35°; S2-C4-C11-C12 67°, 7.71

**C[S@](=O)[C@H](c1ccccc1)c1ccncc1**

1: C1-S2-C4-C5 -62°; S2-C4-C5-C6 127°; S2-C4-C11-C12 -73°, 0.00
2: C1-S2-C4-C5 -174°; S2-C4-C5-C6 136°; S2-C4-C11-C12 69°, 1.62
3: C1-S2-C4-C5 -61°; S2-C4-C5-C6 115°; S2-C4-C11-C12 43°, 4.64
4: C1-S2-C4-C5 49°; S2-C4-C5-C6 -101°; S2-C4-C11-C12 4°, 7.38

**C[S@](=O)[C@@H](c1ccccc1)c1ccncc1**

1: C1-S2-C4-C5 58°; S2-C4-C5-C6 -108°; S2-C4-C11-C12 138°, 0.00
2: C1-S2-C4-C5 50°; S2-C4-C5-C6 50°; S2-C4-C11-C12 92°, 2.82
3: C1-S2-C4-C5 174°; S2-C4-C5-C6 -134°; S2-C4-C11-C12 -62°, 5.12
4: C1-S2-C4-C5 -92°; S2-C4-C5-C6 -152°; S2-C4-C11-C12 -106°, 6.70
5: C1-S2-C4-C5 -91°; S2-C4-C5-C6 -110°; S2-C4-C11-C12 62°, 7.12